**Enthalpies of isomers, computed (gas phase, 298.15 K, machine-learned potential, ±2 kJ/mol)**

**C4H2N6OS2**

isomer	ΔH relative to the lowest isomer listed (kJ/mol)
O=C(Nc1cnsn1)c1nnsn1	0.0
O=C(Cc1nnsn1)c1nnns1	163.4

**C8H11FSi**

isomer	ΔH relative to the lowest isomer listed (kJ/mol)
Fc1ccc(CC[SiH3])cc1	206.3
FC[SiH2]Cc1ccccc1	200.1
F[C@H](C[SiH3])c1ccccc1	200.4
C[SiH2]Cc1ccc(F)cc1	157.5
FCc1cccc(C[SiH3])c1	207.3
FC[C@H]([SiH3])c1ccccc1	214.9
F[SiH2]CCc1ccccc1	0.0

**C7H11ClO3**

isomer	ΔH relative to the lowest isomer listed (kJ/mol)
COC(=O)C[C@H](Cl)CC(C)=O	11.7
CC(=O)C[C@H](Cl)COC(C)=O	0.0

**C6H4N2O3S**

isomer	ΔH relative to the lowest isomer listed (kJ/mol)
COC(=O)c1snc(O)c1C#N	0.0
O=Cc1cc(C(=O)O)c(S)nn1	52.5
O=Cc1cc([N+](=O)[O-])cc(S)n1	270.1